# Conformers of COc1ccc(-c2ccncc2)s1 (calculated, gas phase, atoms numbered as in the SMILES, hydrogens last, machine-learned potential, ±0.1 kcal/mol)

conformer: shape | relative energy (kcal/mol)
1: C1-O2-C3-C4 -1°; C5-C6-C7-C8 162° | 0.00
2: C1-O2-C3-C4 -178°; C5-C6-C7-C8 -164° | 0.68